# Conformers of C=Cc1cccc(/C=C/CBr)c1, calculated (isolated molecules, atoms numbered as in the SMILES, hydrogens last, machine-learned potential, ±0.1 kcal/mol)

conformer: shape | ΔE (kcal/mol)
1: C1-C2-C3-C4 2°; C6-C7-C8-C9 167°; C8-C9-C10-Br11 -114° | 0.00
2: C1-C2-C3-C4 -174°; C6-C7-C8-C9 6°; C8-C9-C10-Br11 113° | 0.00
3: C1-C2-C3-C4 1°; C6-C7-C8-C9 1°; C8-C9-C10-Br11 113° | 0.07
4: C1-C2-C3-C4 -179°; C6-C7-C8-C9 -163°; C8-C9-C10-Br11 114° | 0.11